Deprotonation enthalpies (computed, isolated molecules, 298.15 K, ±0.6 kcal/mol)

CN(C)CNC(=O)C(CO)CF

| ion formed | atom | deprotonation enthalpy (kcal/mol) |
| --- | --- | --- |
| CN(C)C[N-]C(=O)C(CO)CF | N | 346.1 |

CNC(=O)C(CNC(C)=O)C(C)=O

| ion formed | atom | deprotonation enthalpy (kcal/mol) |
| --- | --- | --- |
| CNC(=O)[C-](CNC(C)=O)C(C)=O | C | 336.6 |
| C[N-]C(=O)C(CNC(C)=O)C(C)=O | N | 345.0 |
| CNC(=O)C(C[N-]C(C)=O)C(C)=O | N | 345.0 |
| [CH2-]C(=O)C(CNC(C)=O)C(=O)NC | C | 348.0 |
| [CH2-]C(=O)NCC(C(C)=O)C(=O)NC | C | 362.4 |